Conformers, computed (gas phase, atoms numbered as in the SMILES, hydrogens last, machine-learned potential, ±0.004 eV):

**c1nc2c(s1)O[C@H]1CCCC[C@H]1C2**

conformer: shape | relative energy (eV)
1: O6 on C7 equatorial; C13 on C12 axial | 0.000
2: differs in other angles | 0.169
3: differs in other angles | 0.256

**CC/C=C\C(=O)CC1CC1**

1: C1-C2-C3-C4 -94°; C3-C4-C5-O6 18°; C4-C5-C7-C8 172°; C5-C7-C8-C9 -157° | 0.000
2: C1-C2-C3-C4 -90°; C3-C4-C5-O6 14°; C4-C5-C7-C8 -173°; C5-C7-C8-C9 88° | 0.002
3: C1-C2-C3-C4 -97°; C3-C4-C5-O6 21°; C4-C5-C7-C8 67°; C5-C7-C8-C9 148° | 0.009
4: C1-C2-C3-C4 -136°; C3-C4-C5-O6 -14°; C4-C5-C7-C8 176°; C5-C7-C8-C9 -88° | 0.017